Enthalpies of isomers, calculated (isolated molecules, 298.15 K, ±0.6 kcal/mol)

**C5H7ClO2S**

isomer: enthalpy above the lowest of these (kcal/mol)
COC(=O)C(=S)CCCl: 11.9
CC(=O)CC(=O)SCCl: 0.0
C#C[C@@H](Cl)CS(C)(=O)=O: 49.0

**C10H8N2O5**

COC(=O)c1cc(C(=O)c2conn2)c(C)o1: 0.0
O=C(/C=C/c1ccc([N+](=O)[O-])cc1)C[N+](=O)[O-]: 86.2